Computed positions (Å) and forces (eV/Å, ±0.009), a distorted molecule. Atoms in the order of the SMILES, hydrogens last

## COc1ccc(C#CCC2CC2)cc1

Energy above the relaxed shape: 0.473 eV

atom x y z Fx Fy Fz
C1 5.087 -0.771 -1.506 -1.129 0.766 0.954
O2 4.182 -1.763 -0.999 2.536 -0.453 -0.732
C3 2.949 -1.417 -0.713 -1.185 1.094 0.162
C4 2.124 -2.432 -0.248 0.355 -1.416 0.631
C5 0.825 -2.200 0.104 0.956 2.446 -1.182
C6 0.326 -0.876 -0.077 -2.811 -2.182 1.685
C7 -1.069 -0.632 0.281 2.719 -0.367 -0.749
C8 -2.200 -0.429 0.587 -3.123 0.841 0.745
C9 -3.629 -0.112 0.935 1.049 -0.354 0.240
C10 -3.946 1.363 1.053 1.000 0.146 -0.392
C11 -3.282 2.310 0.100 -0.102 0.957 -0.442
C12 -2.870 2.315 1.569 -2.396 0.554 -1.047
C13 1.119 0.125 -0.472 0.986 2.525 -1.327
C14 2.448 -0.132 -0.825 0.238 0.559 -0.222
H15 5.195 0.055 -0.774 -0.055 -0.424 -0.314
H16 6.041 -1.222 -1.649 0.444 -0.560 -0.106
H17 4.712 -0.347 -2.432 -0.017 -0.059 -0.193
H18 2.565 -3.423 -0.085 -0.162 0.419 -0.247
H19 0.220 -2.964 0.448 -1.172 -1.273 0.666
H20 -3.841 -0.556 1.907 -0.042 -0.297 -0.018
H21 -4.260 -0.594 0.193 -0.178 0.005 -0.051
H22 -4.977 1.581 1.318 0.247 -0.041 0.009
H23 -3.891 3.157 -0.280 0.547 -0.636 0.410
H24 -2.539 1.952 -0.632 -0.572 -0.036 0.591
H25 -3.205 3.139 2.173 -0.037 0.108 0.051
H26 -1.928 1.956 1.792 1.615 -0.878 0.400
H27 0.704 1.159 -0.617 0.482 -1.206 0.289
H28 3.067 0.679 -1.206 -0.192 -0.239 0.188